**Reaction energies, computed (isolated molecules, 298.15 K, machine-learned potential, ±3 kJ/mol)**

| reaction | type | reaction enthalpy (kJ/mol) |
| --- | --- | --- |
| C=C(C)CC(OC(C)=O)c1ccco1 + ClCl → C=C(CCl)CC(OC(C)=O)c1ccco1 + Cl | chlorination of a saturated carbon | -115 |
| C=C(C)CC(OC(C)=O)c1ccco1 + ClCl → C=C(C)CC(OC(C)=O)c1cc(Cl)co1 + Cl | chlorination of the aromatic ring | -107 |
| C=C(C)CC(OC(C)=O)c1ccco1 + O[N+](=O)[O-] → C=C(C)CC(OC(C)=O)c1cc([N+](=O)[O-])co1 + O | nitration of the aromatic ring with nitric acid | -113 |
| C=C(C)CC(OC(C)=O)c1ccco1 + ClCl → C=C(C)CC(Cl)(OC(C)=O)c1ccco1 + Cl | chlorination of a saturated carbon | -110 |
| C=C(C)CC(OC(C)=O)c1ccco1 + O[N+](=O)[O-] → C=C(C)CC(OC(C)=O)c1ccc([N+](=O)[O-])o1 + O | nitration of the aromatic ring with nitric acid | -106 |
| C=C(C)CC(OC(C)=O)c1ccco1 + C → C=CCC(OC(C)=O)c1ccco1 + CC | exchange of groups with methane | 27 |
| C=C(C)CC(OC(C)=O)c1ccco1 + Br → CC(=O)OC(CC(C)CBr)c1ccco1 | addition of hydrogen bromide to the C=C bond | -63 |
| C=C(C)CC(OC(C)=O)c1ccco1 + O → C=C(C)CC(O)c1ccco1 + CC(=O)O | hydrolysis of the C(=O)-O bond | 13 |
| C=CC(CC(=O)OC)OC(C)=O + Cl → COC(=O)CC(CCCl)OC(C)=O | addition of hydrogen chloride to the C=C bond | -66 |
| C=CC(CC(=O)OC)OC(C)=O + ClCl → C=CC(CC(=O)OC)OC(=O)CCl + Cl | chlorination of a saturated carbon | -97 |
| C=CC(CC(=O)OC)OC(C)=O + Br → COC(=O)CC(OC(C)=O)C(C)Br | addition of hydrogen bromide to the C=C bond | -83 |
| C=CC(CC(=O)OC)OC(C)=O + Cl → COC(=O)CC(OC(C)=O)C(C)Cl | addition of hydrogen chloride to the C=C bond | -75 |
| C=CC(CC(=O)OC)OC(C)=O + O → COC(=O)CC(OC(C)=O)C(C)O | addition of water to the C=C bond | -59 |
| C=CC(CC(=O)OC)OC(C)=O + O → C=CC(O)CC(=O)OC + CC(=O)O | hydrolysis of the C(=O)-O bond | 7 |
| C=CC(CC(=O)OC)OC(C)=O + ClCl → C=CC(CC(=O)OCCl)OC(C)=O + Cl | chlorination of a saturated carbon | -116 |
| C=CC(CC(=O)OC)OC(C)=O + O → C=CC(CC(=O)O)OC(C)=O + CO | hydrolysis of the C(=O)-O bond | 22 |
| C=CC(CC(C)=O)OC(C)=O + NO → C=CC(CC(C)=NO)OC(C)=O + O | oxime formation | -49 |
| C=CC(CC(C)=O)OC(C)=O + Cl → CC(=O)CC(CCCl)OC(C)=O | addition of hydrogen chloride to the C=C bond | -67 |
| C=CC(CC(C)=O)OC(C)=O + C → C=CC(CC=O)OC(C)=O + CC | exchange of groups with methane | 44 |
| C=CC(CC(C)=O)OC(C)=O + O → C=CC(O)CC(C)=O + CC(=O)O | hydrolysis of the C(=O)-O bond | 3 |
| C=CC(CC(C)=O)OC(C)=O + O → C=CC(CC(C)(O)O)OC(C)=O | hydration of the carbonyl group | -29 |
| C=CC(CC(C)=O)OC(C)=O + C → C=CC + CC(=O)CCOC(C)=O | exchange of groups with methane | 18 |
| C=CC(CC(C)=O)OC(C)=O + CO → C=CC(CC(C)(O)OC)OC(C)=O | addition of methanol to the carbonyl group | -41 |
| C=CC(CC(C)=O)OC(C)=O + BrBr → CC(=O)CC(OC(C)=O)C(Br)CBr | addition of bromine to the C=C bond | -118 |
| C=CC(Cc1cccs1)OC(C)=O + C=CC=C → CC(=O)OC(Cc1cccs1)C1CC=CCC1 | Diels-Alder reaction with 1,3-butadiene | -173 |
| C=CC(Cc1cccs1)OC(C)=O + Br → CC(=O)OC(CCBr)Cc1cccs1 | addition of hydrogen bromide to the C=C bond | -79 |
| C=CC(Cc1cccs1)OC(C)=O + O → CC(=O)OC(Cc1cccs1)C(C)O | addition of water to the C=C bond | -57 |
| C=CC(Cc1cccs1)OC(C)=O + ClCl → C=CC(Cc1cc(Cl)cs1)OC(C)=O + Cl | chlorination of the aromatic ring | -117 |
| C=CC(Cc1cccs1)OC(C)=O + C → C=C + CC(=O)OC(C)Cc1cccs1 | exchange of groups with methane | 13 |
| C=CC(Cc1cccs1)OC(C)=O + Cl → CC(=O)OC(CCCl)Cc1cccs1 | addition of hydrogen chloride to the C=C bond | -69 |
| C=CC(Cc1cccs1)OC(C)=O + O → C=CC(O)Cc1cccs1 + CC(=O)O | hydrolysis of the C(=O)-O bond | 9 |
| C=CC(Cc1cccs1)OC(C)=O + O[N+](=O)[O-] → C=CC(Cc1ccc([N+](=O)[O-])s1)OC(C)=O + O | nitration of the aromatic ring with nitric acid | -114 |